Calculated reaction enthalpies from bond strengths (isolated molecules, 298.15 K, bond dissociation enthalpies in kcal/mol, machine-learned potential, ±0.5 kcal/mol)

OCC1NCCCS1 + bromine (BrBr) → OCBr + BrC1NCCCS1
Broken: C-C in OCC1NCCCS1 80.2, Br-Br in bromine (BrBr) 46.0
Formed: C-Br in OCBr 68.7, C-Br in BrC1NCCCS1 63.6
ΔH = 126.2 - 132.3 = -6.1 kcal/mol

CNc1cncs1 + chlorine (ClCl) → CNc1cnc(Cl)s1 + hydrogen chloride (Cl)
Broken: C-H in CNc1cncs1 110.5, Cl-Cl in chlorine (ClCl) 57.8
Formed: C-Cl in CNc1cnc(Cl)s1 92.4, H-Cl in hydrogen chloride (Cl) 103.0
ΔH = 168.3 - 195.4 = -27.1 kcal/mol

CC(=O)NCC(=O)c1cccc(N)c1 + hydrogen chloride (Cl) → CC(=O)NCC(=O)Cl + aniline (Nc1ccccc1)
Broken: C-C in CC(=O)NCC(=O)c1cccc(N)c1 101.4, Cl-H in hydrogen chloride (Cl) 103.0
Formed: C-Cl in CC(=O)NCC(=O)Cl 84.6, C-H in aniline (Nc1ccccc1) 112.4
ΔH = 204.4 - 197.0 = 7.4 kcal/mol